Calculated acidities (gas phase, 298.15 K, ±2 kJ/mol)

CC(=O)NC(=O)CCc1ccccc1:

{"ion_formed": "CC(=O)[N-]C(=O)CCc1ccccc1", "atom": "N", "deprotonation_enthalpy_kj_per_mol": 1443}
{"ion_formed": "CC(=O)NC(=O)[CH-]Cc1ccccc1", "atom": "C", "deprotonation_enthalpy_kj_per_mol": 1483}
{"ion_formed": "[CH2-]C(=O)NC(=O)CCc1ccccc1", "atom": "C", "deprotonation_enthalpy_kj_per_mol": 1497}

O=C1C(S)CCC1Cl:

{"ion_formed": "O=C1C([S-])CCC1Cl", "atom": "S", "deprotonation_enthalpy_kj_per_mol": 1409}
{"ion_formed": "O=C1[C-](S)CCC1Cl", "atom": "C", "deprotonation_enthalpy_kj_per_mol": 1445}
{"ion_formed": "O=C1[C-](Cl)CCC1S", "atom": "C", "deprotonation_enthalpy_kj_per_mol": 1449}

C#CCCC(O)Oc1ccccc1:

{"ion_formed": "C#CCCC([O-])Oc1ccccc1", "atom": "O", "deprotonation_enthalpy_kj_per_mol": 1463}
{"ion_formed": "[C-]#CCCC(O)Oc1ccccc1", "atom": "C", "deprotonation_enthalpy_kj_per_mol": 1534}